# Geometry, computed (gas phase, Å, at the energy minimum)

43
C13H24BrNO3S
H -1.6729 0.9184 4.0526
C -1.8317 0.2428 3.2121
C -1.2672 -1.7938 1.1460
C -1.5437 -1.0104 -1.1461
C 1.1495 0.8617 -1.9108
C -1.3045 -2.2766 -0.2950
C -0.5658 -0.9534 -2.3214
H 4.7252 0.6203 -0.7893
C 0.5727 1.5866 -0.7048
H -1.2186 2.2034 0.2597
H -2.2642 -1.8313 1.5945
O -2.8785 0.3862 0.3280
O 3.0808 2.6325 -1.8728
H 0.8441 2.6394 -0.7704
H 1.1559 -1.1007 -1.0175
H 1.0142 1.1817 0.2089
H -1.9173 -0.7668 3.6151
H -2.0720 -3.0300 -0.4592
H 1.5382 -1.0608 -2.7404
H 1.4973 0.0462 2.2826
H -0.3440 -2.7178 -0.5617
C -0.6500 0.3468 2.2492
C -1.5277 0.1398 -0.1010
H -2.7647 0.5027 2.7206
C -0.9309 1.4937 -0.5107
C 0.6404 -0.0692 2.9457
H -2.5496 -1.0303 -1.5651
H -3.3598 0.7586 -0.4182
H -0.5857 -2.3711 1.7692
C 3.6651 0.3980 -0.6912
H 0.7761 1.3282 -2.8288
H 3.4963 -0.6721 -0.7670
H -0.6053 -1.9376 -2.7930
O 3.3712 0.5911 -3.2582
H -0.9113 -0.2427 -3.0720
N -0.7875 -0.4207 1.0028
H 0.8035 0.5369 3.8364
H -0.5448 1.3945 1.9649
H 3.2840 0.8008 0.2430
Br -1.8990 2.2071 -2.0662
H 0.5933 -1.1122 3.2595
C 0.8897 -0.6403 -1.9721
S 2.8995 1.2205 -2.0580

Structure: CC(C)N1CC[C@@H]2CC[C@H](S(C)(=O)=O)C[C@@H](Br)[C@@]21O

31
C9H19N3
C -1.1977 0.4250 -1.1081
C 2.5022 0.2707 1.3849
H 1.1646 2.6901 1.3562
C -1.6380 -1.0402 -1.0386
H 3.2398 0.5103 2.1504
N -0.8458 -1.7025 -2.0788
H -0.1257 -1.6702 2.0103
C -1.4651 -1.6719 0.3320
C 0.1079 0.6437 -0.3498
H -0.0426 2.2848 2.5831
H -1.9601 1.0923 -0.7065
C 0.9614 2.0647 2.2256
H 2.7394 0.8628 0.5005
H 1.6788 2.3408 2.9980
H -1.5538 -2.7562 0.2471
N 0.0082 0.1481 1.0133
C -0.9934 0.6122 -2.6120
H -1.8818 1.0330 -3.0839
N -0.7123 -0.7477 -3.1508
C 1.0962 0.5854 1.8976
H 0.6942 -1.7842 0.4536
H 0.3335 1.7097 -0.3386
C -0.1426 -1.2986 0.9849
H 0.9283 0.1505 -0.8998
H -2.6862 -1.1126 -1.3429
H 0.0932 -1.8519 -1.7270
H 2.6156 -0.7829 1.1310
H -1.4355 -0.9900 -3.8127
H -2.2715 -1.3202 0.9759
H -0.1535 1.2762 -2.8207
H 0.9426 0.0290 2.8258

Structure: CC(C)N1CC[C@@H]2NNC[C@@H]2C1

33
C10H20N2O
H 1.2297 1.1791 2.5330
C 1.0058 -2.1028 0.7902
C -0.3569 2.4820 1.7969
H 0.3714 3.2620 2.0072
H -1.9223 1.0200 -1.8659
C 0.2192 0.8338 -1.4955
H -0.3758 3.2858 -0.2483
H 0.7174 1.5632 -3.4626
C 0.1419 0.2686 0.9145
H -0.9481 -4.6562 0.1013
C -0.3111 -2.8325 0.8046
H -0.4805 -3.2172 1.8121
H 0.9561 0.0319 -1.5780
N 0.3135 1.2984 -0.1129
H -1.0936 -0.1247 -2.9142
C -1.1418 0.2593 -1.8951
H -0.8600 -0.1836 0.8447
C -0.5945 2.3641 0.2874
H -1.2753 2.7349 2.3232
H 1.7311 -3.7984 0.4828
H -1.1304 -2.1561 0.5648
H -0.3076 -3.7036 -1.0549
H -0.1137 2.7476 -2.4620
H -1.4425 -0.5620 -1.2441
H -1.6465 2.1014 0.0962
C 0.6279 1.9479 -2.4471
C 0.1950 1.1005 2.2035
H -0.3746 0.6279 3.0019
H 2.2200 -0.4240 0.8373
C 1.1960 -0.7810 0.8323
H 1.5851 2.3703 -2.1466
O 2.0782 -2.9450 0.7831
N -0.2130 -3.9915 -0.0896

Structure: CC(C)N1CCC[C@@H]1/C=C(/O)CN

42
C13H26N2S
H 1.4232 -0.7269 -2.8344
H -2.4590 -3.2376 2.8233
H -1.9867 -2.9770 -0.1812
H 3.4743 0.5463 -2.1067
C 3.4928 -0.1641 -0.1066
H 1.3142 -1.4075 -1.1998
C 1.6288 2.1481 -2.3901
H 2.5603 2.5317 -2.8041
H -1.1386 1.6580 1.5102
H -2.2078 -0.6750 3.1281
C -1.6436 -3.1281 0.8453
C -2.8168 -3.0513 1.8084
C -0.1434 2.5662 -0.8258
H 2.8134 -0.5655 0.6416
C 0.6696 3.2422 -1.9431
H 1.3494 1.5381 1.2789
H -0.1539 3.1742 0.0789
H 1.2358 4.0816 -1.5448
C 0.5816 1.2275 -0.5483
C -1.3679 -0.4285 1.1777
H 4.2407 -0.9220 -0.3432
H 3.9995 0.7052 0.3105
C -0.5082 0.7594 1.5914
N 0.7345 0.8592 0.8463
H -3.9007 -1.5380 0.7379
C 2.7348 0.2225 -1.3692
C -2.5713 -0.5460 2.1049
H 1.1530 1.5150 -3.1565
H -4.3643 -1.6861 2.4224
S -0.3420 -1.9242 1.2056
H -3.1226 0.3985 2.0719
C 1.9927 -0.9839 -1.9403
H -1.7244 -0.2900 0.1513
N 1.8912 1.4127 -1.1610
H -3.5324 -3.8394 1.5624
C -3.5074 -1.6945 1.7475
H -1.1559 -4.1011 0.8901
H -0.2492 0.6384 2.6449
H 0.0256 0.4134 -1.0351
H -1.1794 2.3954 -1.1165
H 0.0492 3.6096 -2.7578
H 2.7110 -1.7564 -2.2151

Structure: CC(C)N1CCC[C@@H]1NC[C@@H]1CCCCS1

27
C9H16N2
H 1.5691 -2.6716 -0.6331
H -1.2742 1.5633 2.2672
N -0.8168 -1.2156 -2.7594
C 2.2245 0.6862 -0.2614
H -0.5697 -1.9034 0.2977
H -2.5762 -1.3173 0.1725
H 0.6279 2.0570 0.1211
H 3.4752 -1.0191 -0.7259
H 2.8295 1.4300 -0.7810
C 0.7618 1.0883 -0.3500
H -3.4310 -0.0630 1.0447
C -1.6322 1.8072 1.2670
H 2.2419 -0.6739 -1.9288
N -0.1068 0.1215 0.3293
C -1.5076 0.5862 0.3636
C -2.4478 -0.4977 0.8765
H 1.7452 -1.7712 0.8759
H -1.0771 2.6670 0.9018
H 0.4689 1.1941 -1.4071
C -0.4311 -1.2428 -1.6686
H 2.5277 0.6875 0.7879
H -2.6781 2.1032 1.3351
H -1.8249 0.8625 -0.6541
C 1.4984 -1.6814 -0.1829
C 2.4419 -0.6974 -0.8545
C 0.0478 -1.2040 -0.2594
H -2.0863 -0.8954 1.8261

Structure: CC(C)N1CCCC[C@@H]1C#N

37
C12H16N6O2S
C -0.0090 0.9328 -0.4257
S -2.0339 -4.1097 -4.1780
C -1.1407 -1.2368 -0.5918
H 4.0176 0.7613 -0.3116
H 0.8623 3.5105 1.3688
C 2.1483 0.9823 0.7376
C -1.2870 -2.6202 -3.8995
H 2.0851 1.1274 2.8907
O -2.2307 -1.7290 3.6236
C 3.0926 1.3276 -0.4128
C 2.7492 1.3955 2.0712
N -2.3188 -3.3716 -0.5509
H -0.8307 -2.0250 -4.6721
H 2.9182 2.4726 2.1017
N 0.8042 1.5474 0.6069
H -1.4453 2.9622 0.8591
H 3.3517 2.3864 -0.4058
N -1.8094 -1.4341 2.3327
N -0.9221 -1.2523 -1.8838
C -0.7748 3.0570 0.0011
H 0.5370 0.5860 -1.3040
C 0.6720 2.9855 0.4345
C -1.8676 -2.3223 0.0864
H 1.3228 3.3929 -0.3484
H -1.9029 -0.9851 4.1346
C -2.0799 -3.4069 -1.8901
N -2.4866 -4.4262 -2.6490
H -2.7267 -3.2199 1.8631
C -2.1693 -2.3537 1.5204
O -0.9057 1.9352 -0.8667
N -0.6683 -0.2032 0.1499
C -1.3875 -2.3472 -2.5468
H 2.0010 -0.1005 0.7506
H -0.9084 -0.1622 1.1291
H 3.7105 0.9061 2.2219
H -1.0263 3.9499 -0.5641
H 2.6589 1.0873 -1.3829

Structure: CC(C)N1CCO[C@@H]1Nc1nc2csnc2nc1/C=N/O